# Tautomers, calculated (gas phase, 298.15 K, ±0.016 to 0.03 eV)

tautomer A: tautomer B; ΔH (A to B) (eV); ΔG (A to B) (eV)
CN(C)C(=O)C1(Oc2c[nH]nc2NO)CN1: CN(C)C(=O)C1(Oc2c[nH][nH]c2=NO)CN1; 0.504; 0.477
CN(C)C(=O)C1(Oc2c[nH]nc2NO)CN1: CN(C)C(=O)C1(OC2C=NN=C2NO)CN1; 0.718; 0.686
CN(C)C(=O)C1(Oc2c[nH]nc2NO)CN1: CN(C)C(=O)C1(OC2C=NNC2N=O)CN1; 1.125; 1.062
CN(C)C(=O)C1(Oc2c[nH]nc2NO)CN1: CN(C)C(=O)C1(OC2C=NNC2=NO)CN1; 0.244; 0.212
C=CC(=O)CC(C)=O: C=CC(O)=CC(C)=O; -0.205; -0.183
C=CC(=O)CC(C)=O: C=CC(O)=CC(=C)O; 0.562; 0.602
C=CC(=O)CC(C)=O: C=CC(=O)C=C(C)O; -0.167; -0.130
C=CC(=O)CC(C)=O: C=CC(=O)CC(=C)O; 0.474; 0.502
COC(C[N+](=O)[O-])(OC)C(C)C: COC(C=[N+]([O-])O)(OC)C(C)C; 0.595; 0.565
NC(=O)CCCCCBr: N=C(O)CCCCCBr; 0.554; 0.611
NC(=O)CCCCCBr: NC(O)=CCCCCBr; 1.036; 1.041
Nc1ccc(CC(=O)Cc2ccc(F)cc2)cc1: Nc1ccc(CC(O)=Cc2ccc(F)cc2)cc1; 0.364; 0.360
Nc1ccc(CC(=O)Cc2ccc(F)cc2)cc1: Nc1ccc(C=C(O)Cc2ccc(F)cc2)cc1; 0.365; 0.357
CCCC(=O)N=CCC#N: CCC=C(O)N=CCC#N; 0.552; 0.556
O=C(O)CC=NCC(=O)O: OC(O)=CC=NC=C(O)O; 1.121; 1.151
O=C(O)CC=NCC(=O)O: O=C(O)CN=CC=C(O)O; 0.304; 0.341
O=C(O)CC=NCC(=O)O: O=C(O)CC=NC=C(O)O; 0.652; 0.658
O=C(O)CC=NCC(=O)O: O=C(O)C=CNCC(=O)O; -0.273; -0.250
Oc1cccc(OCF)c1: O=C1C=CC=C(OCF)C1; 0.677; 0.652
C#CC=COC(C=C)CC(=O)O: C#CC=COC(C=C)C=C(O)O; 0.979; 0.999
CN(C)CNC(=O)c1cccc(S)c1: CN(C)CNC(=O)C1=CC=CC(=S)C1; 1.080; 1.070
CN(C)CNC(=O)c1cccc(S)c1: CN(C)CN=C(O)C1=CC=CC(=S)C1; 1.431; 1.445
CN(C)CNC(=O)c1cccc(S)c1: CN(C)CN=C(O)c1cccc(S)c1; 0.356; 0.372
CC(=O)NCC=CS: CC(=O)NCCC=S; 0.060; 0.038
CC(=O)NCC=CS: C=C(O)NCCC=S; 1.169; 1.169
CC(=O)NCC=CS: CC(O)=NCC=CS; 0.630; 0.605
CC(=O)NCC=CS: C=C(O)NCC=CS; 1.096; 1.105